Conformers (computed, isolated molecules, atoms numbered as in the SMILES, hydrogens last, ±0.1 kcal/mol)

**COCNC(=O)c1cccc([N+](=O)[O-])c1**

| conformer | shape | ΔE (kcal/mol) |
| --- | --- | --- |
| 1 | C1-O2-C3-N4 71°; O2-C3-N4-C5 -103°; C3-N4-C5-O6 -5°; N4-C5-C7-C8 158°; C10-C11-N12-O13 -180° | 0.00 |
| 2 | C1-O2-C3-N4 71°; O2-C3-N4-C5 -103°; C3-N4-C5-O6 -5°; N4-C5-C7-C8 -27°; C10-C11-N12-O13 0° | 0.75 |
| 3 | C1-O2-C3-N4 175°; O2-C3-N4-C5 -95°; C3-N4-C5-O6 -173°; N4-C5-C7-C8 -144°; C10-C11-N12-O13 -6° | 2.91 |
| 4 | C1-O2-C3-N4 180°; O2-C3-N4-C5 -177°; C3-N4-C5-O6 -3°; N4-C5-C7-C8 -161°; C10-C11-N12-O13 -1° | 3.02 |
| 5 | C1-O2-C3-N4 179°; O2-C3-N4-C5 179°; C3-N4-C5-O6 -5°; N4-C5-C7-C8 21°; C10-C11-N12-O13 -180° | 3.64 |

**CC#CCC(=O)SCN(C)C**

| conformer | shape | ΔE (kcal/mol) |
| --- | --- | --- |
| 1 | C3-C4-C5-O6 -95°; C4-C5-S7-C8 -173°; C5-S7-C8-N9 96°; S7-C8-N9-C10 64° | 0.00 |
| 2 | C3-C4-C5-O6 -89°; C4-C5-S7-C8 -176°; C5-S7-C8-N9 97°; S7-C8-N9-C10 64° | 0.04 |
| 3 | C3-C4-C5-O6 10°; C4-C5-S7-C8 -178°; C5-S7-C8-N9 -98°; S7-C8-N9-C10 66° | 0.33 |
| 4 | C3-C4-C5-O6 -10°; C4-C5-S7-C8 179°; C5-S7-C8-N9 98°; S7-C8-N9-C10 -65° | 0.36 |
| 5 | C3-C4-C5-O6 95°; C4-C5-S7-C8 177°; C5-S7-C8-N9 98°; S7-C8-N9-C10 63° | 0.42 |

**NC(=O)[C@H]1C[C@@H]([N+](=O)[O-])OC1=O**

| conformer | shape | ΔE (kcal/mol) |
| --- | --- | --- |
| 1 | H13-N1-C2-O3 -8°; N1-C2-C4-C5 -163°; C5-C6-N7-O8 -96°; hydrogen bond N1-H···O12 2.19 Å | 0.00 |
| 2 | H13-N1-C2-O3 3°; N1-C2-C4-C5 -70°; C5-C6-N7-O8 -95°; hydrogen bond N1-H···O9 2.08 Å | 4.55 |

18
NC(=O)[C@H]1C[C@@H]([N+](=O)[O-])OC1=O conformer 1, 0.00 kcal/mol
N 2.53 0.51 0.01
C 1.32 0.87 -0.46
O 1.11 1.29 -1.58
C 0.18 0.79 0.58
C -1.20 0.78 -0.05
C -1.61 -0.68 0.08
N -1.16 -1.42 -1.16
O -1.99 -1.56 -2.04
O 0.01 -1.77 -1.21
O -0.92 -1.21 1.17
C 0.22 -0.48 1.40
O 1.06 -0.85 2.16
H 3.29 0.48 -0.64
H 2.61 0.02 0.88
H 0.33 1.62 1.26
H -1.18 1.12 -1.09
H -1.90 1.39 0.51
H -2.67 -0.88 0.17

18
NC(=O)[C@H]1C[C@@H]([N+](=O)[O-])OC1=O conformer 2, 4.55 kcal/mol
N 0.37 -2.12 0.09
C 1.25 -1.30 0.69
O 2.36 -1.65 1.04
C 0.81 0.15 0.87
C 0.71 0.96 -0.43
C -0.77 1.38 -0.49
N -1.47 0.54 -1.55
O -1.55 1.03 -2.65
O -1.84 -0.58 -1.22
O -1.35 1.12 0.74
C -0.56 0.30 1.51
O -0.96 -0.15 2.54
H 0.63 -3.08 -0.03
H -0.56 -1.83 -0.17
H 1.53 0.58 1.56
H 1.33 1.86 -0.37
H 1.00 0.40 -1.31
H -0.95 2.40 -0.80

**COC(=O)c1ccc(N(C)C)s1**

| conformer | shape | ΔE (kcal/mol) |
| --- | --- | --- |
| 1 | C1-O2-C3-O4 0°; O2-C3-C5-C6 179°; C7-C8-N9-C10 -158° | 0.00 |
| 2 | C1-O2-C3-O4 0°; O2-C3-C5-C6 1°; C7-C8-N9-C10 18° | 0.05 |

**C1CC[C@]23CSCC[C@H]2NCN[C@H]3C1**

| conformer | shape | ΔE (kcal/mol) |
| --- | --- | --- |
| 1 | C5 on C4 axial; C9 on C4 equatorial; N12 on C13 equatorial; C3 on C4 axial; C13 on C4 equatorial; N10 on C9 axial; C3 on C4 equatorial; C5 on C4 axial; C8 on C9 equatorial; C14 on C13 equatorial | 0.00 |
| 2 | differs in other angles | 7.99 |

**C1CC[C@]23CSCC[C@@H]2NCN[C@H]3C1**

| conformer | shape | ΔE (kcal/mol) |
| --- | --- | --- |
| 1 | differs in other angles | 0.00 |
| 2 | differs in other angles | 1.58 |
| 3 | differs in other angles | 3.08 |